Effects of one substituent (computed, isolated molecules, 298.15 K, ±3 kJ/mol)

Deprotonation enthalpy:

| substituent | molecule | product | deprotonation enthalpy (kJ/mol) |
| --- | --- | --- | --- |
| phenyl | NC(N)C(=O)OCc1ccccc1 | N[C-](N)C(=O)OCc1ccccc1 | 1544 |
| cyano | N#CCOC(=O)C(N)N | N#CCOC(=O)[C-](N)N | 1506 |
| methoxy | COCOC(=O)C(N)N | COCOC(=O)[C-](N)N | 1542 |
| benzyl | NC(N)C(=O)OCCc1ccccc1 | N[C-](N)C(=O)OCCc1ccccc1 | 1548 |
| aminomethyl | NCCOC(=O)C(N)N | NCCOC(=O)[C-](N)N | 1555 |
| methylsulfonyl | CS(=O)(=O)COC(=O)C(N)N | CS(=O)(=O)COC(=O)[C-](N)N | 1481 |
| carboxy | NC(N)C(=O)OCC(=O)O | N[C-](N)C(=O)OCC(=O)O | 1463 |
| methyl | CCOC(=O)C(N)N | CCOC(=O)[C-](N)N | 1561 |

Hydration of the carbonyl group with O:

| substituent | molecule | product | reaction enthalpy (kJ/mol) |
| --- | --- | --- | --- |
| methoxycarbonyl | COC(=O)CC(=O)c1cccc(OC)c1 | COC(=O)CC(O)(O)c1cccc(OC)c1 | -28 |
| bromo | COc1cccc(C(=O)CBr)c1 | COc1cccc(C(O)(O)CBr)c1 | -26 |
| vinyl | C=CCC(=O)c1cccc(OC)c1 | C=CCC(O)(O)c1cccc(OC)c1 | -20 |
| isopropyl | COc1cccc(C(=O)CC(C)C)c1 | COc1cccc(C(O)(O)CC(C)C)c1 | -7 |
| acetamido | COc1cccc(C(=O)CNC(C)=O)c1 | COc1cccc(C(O)(O)CNC(C)=O)c1 | -23 |
| benzyl | COc1cccc(C(=O)CCc2ccccc2)c1 | COc1cccc(C(O)(O)CCc2ccccc2)c1 | -10 |
| cyano | COc1cccc(C(=O)CC#N)c1 | COc1cccc(C(O)(O)CC#N)c1 | -24 |
| amino | COc1cccc(C(=O)CN)c1 | COc1cccc(C(O)(O)CN)c1 | -28 |